Enthalpies of homolysis (computed, isolated molecules, 298.15 K, ±2 kJ/mol)

C=C(C)C(=COC(F)(F)F)C1CC1

| bond | radicals formed | enthalpy of homolysis (kJ/mol) |
| --- | --- | --- |
| C-F | C=C(C)C(=CO[C](F)F)C1CC1 + fluorine atom ([F]) | 535.1 |
| C-H | [CH]=C(C)C(=COC(F)(F)F)C1CC1 + hydrogen atom ([H]) | 471.4 |
| C-H | C=C(C)C(=[C]OC(F)(F)F)C1CC1 + hydrogen atom ([H]) | 465.6 |
| C-C | C=[C]C + FC(F)(F)OC=[C]C1CC1 | 462.0 |
| C-O | [CH]=C(C(=C)C)C1CC1 + [O]C(F)(F)F | 456.2 |
| C-H | C=C(C)C(=COC(F)(F)F)C1[CH]C1 + hydrogen atom ([H]) | 455.4 |
| C-C | C=C(C)[C]=COC(F)(F)F + [CH]1CC1 | 433.2 |
| C-H | C=C(C)C(=COC(F)(F)F)[C]1CC1 + hydrogen atom ([H]) | 402.7 |
| C-C | C=[C]C(=COC(F)(F)F)C1CC1 + methyl radical ([CH3]) | 385.1 |
| C-H | [CH2]C(=C)C(=COC(F)(F)F)C1CC1 + hydrogen atom ([H]) | 378.3 |
| C-O | C=C(C)C(=C[O])C1CC1 + F[C](F)F | 299.1 |

C=CCNCC

| bond | radicals formed | enthalpy of homolysis (kJ/mol) |
| --- | --- | --- |
| C-H | [CH]=CCNCC + hydrogen atom ([H]) | 465.1 |
| C-H | C=[C]CNCC + hydrogen atom ([H]) | 454.7 |
| C-H | [CH2]CNCC=C + hydrogen atom ([H]) | 425.3 |
| N-H | C=CC[N]CC + hydrogen atom ([H]) | 395.9 |
| C-C | vinyl radical ([CH]=C) + [CH2]NCC | 387.9 |
| C-H | C=CCN[CH]C + hydrogen atom ([H]) | 383.8 |
| C-N | C=CC[NH] + ethyl radical ([CH2]C) | 346.6 |
| C-C | [CH2]NCC=C + methyl radical ([CH3]) | 345.3 |
| C-H | C=C[CH]NCC + hydrogen atom ([H]) | 323.9 |
| C-N | allyl radical ([CH2]C=C) + CC[NH] | 283.8 |